Electron affinities of radicals (computed, gas phase, 298.15 K, machine-learned potential, ±2 kJ/mol)

radical	anion	electron affinity (kJ/mol)
CC1=CC(c2ccccc2)=N[N]1	Cc1cc(-c2ccccc2)n[n-]1	270.2